Reaction enthalpies from bond strengths, computed (isolated molecules, 298.15 K, bond dissociation enthalpies in kJ/mol, ±2 kJ/mol)

C#CCCC=C=C + hydrogen fluoride (F) → C=C=CCCF + acetylene (C#C): ΔH 65 kJ/mol
  broken: C-C in C#CCCC=C=C 526, F-H in hydrogen fluoride (F) 570
  formed: C-F in C=C=CCCF 474, C-H in acetylene (C#C) 557

C#CCCC=C=CCC(C)=O + hydrogen ([H][H]) → acetone (CC(C)=O) + C#CCCC=C=C: ΔH -34 kJ/mol
  broken: C-C in C#CCCC=C=CCC(C)=O 311, H-H in hydrogen ([H][H]) 435
  formed: C-H in acetone (CC(C)=O) 403, C-H in C#CCCC=C=C 377

C(=CCc1cccs1)=Cc1ccccc1 + methane (C) → CC=C=Cc1ccccc1 + 2-methylthiophene (Cc1cccs1): ΔH 12 kJ/mol
  broken: C-C in C(=CCc1cccs1)=Cc1ccccc1 247, C-H in methane (C) 438
  formed: C-C in CC=C=Cc1ccccc1 309, C-H in 2-methylthiophene (Cc1cccs1) 364